# Electron affinities of radicals, computed (gas phase, 298.15 K, ±0.02 eV)

radical: anion, electron affinity (eV)
- [CH2]C(=O)NCSCC1CC1: [CH2-]C(=O)NCSCC1CC1, 1.940
- [CH2]C(=O)NCSCC(C)(C)C: [CH2-]C(=O)NCSCC(C)(C)C, 1.944
- CC(=O)[CH]SCc1ccccc1: CC(=O)[CH-]SCc1ccccc1, 2.061
- CC(=O)NCS[CH]C(N)=O: CC(=O)NCS[CH-]C(N)=O, 2.205
- [CH2]C(=O)CSCc1ccccc1: [CH2-]C(=O)CSCc1ccccc1, 2.205
- [CH2]C(=O)NCSCC(N)=O: [CH2-]C(=O)NCSCC(N)=O, 2.430
- CC(=O)[N]CSCC1CC1: CC(=O)[N-]CSCC1CC1, 2.982
- CC(=O)[N]CSCC(C)(C)C: CC(=O)[N-]CSCC(C)(C)C, 3.031
- CC(=O)[N]CSCC(N)=O: CC(=O)[N-]CSCC(N)=O, 3.602
- CC(=O)NCSCC([NH])=O: CC(=O)NCSCC([NH-])=O, 3.751